Isomers of C14H20O3S (computed, isolated molecules, 298.15 K, ±0.012 eV)

isomer	relative enthalpy (eV)
OCCc1ccccc1CC[C@H]1SC[C@H]1OCO	0.000
OCCc1ccccc1CC[C@H]1SC[C@@H]1OCO	0.125